**Isomers (computed, isolated molecules, 298.15 K)**

C10H22N2O (±0.6 kcal/mol):

| isomer | relative enthalpy (kcal/mol) |
| --- | --- |
| CN(C)N1CCO[C@@H](C(C)(C)C)C1 | 58.0 |
| CC(C)CNC(=O)[C@@H](N)C(C)(C)C | 1.9 |
| CC(C)[C@@H](N)C(=O)NCC(C)(C)C | 0.0 |

C8H11Br (±0.19 kcal/mol):

| isomer | relative enthalpy (kcal/mol) |
| --- | --- |
| CC[C@H]1C=C[C@H](Br)C=C1 | 0.3 |
| CC[C@H]1C=C[C@@H](Br)C=C1 | 0.0 |

C10H17NO (±0.2 kcal/mol):

| isomer | relative enthalpy (kcal/mol) |
| --- | --- |
| CC(=O)N[C@@H]1CCC[C@@H]1C1CC1 | 0.0 |
| CC(=O)N[C@@H]1CCC[C@H]1C1CC1 | 0.0 |

C14H15ClO (±0.3 kcal/mol):

| isomer | relative enthalpy (kcal/mol) |
| --- | --- |
| C=C(C)C(=C)CO/C=C/c1ccc(Cl)cc1 | 0.6 |
| C=C(C)C(=C)CO/C=C\c1ccc(Cl)cc1 | 0.0 |